Conformers (computed, isolated molecules, atoms numbered as in the SMILES, hydrogens last, machine-learned potential, ±0.4 kJ/mol)

O[C@@H]1CCC[C@@H](F)O1:

conformer  shape                                                   relative energy (kJ/mol)
1          H9-O1-C2-C3 179°; O1 on C2 equatorial; F7 on C6 axial   0.00
2          H9-O1-C2-C3 60°; O1 on C2 equatorial; F7 on C6 axial    3.23
3          H9-O1-C2-C3 -177°; O1 on C2 axial; F7 on C6 equatorial  6.06
4          H9-O1-C2-C3 -178°                                       16.33
5          H9-O1-C2-C3 33°; O1 on C2 axial; F7 on C6 equatorial    19.90

O[C@@H]1CCC[C@H](F)O1:

conformer  shape                                                       relative energy (kJ/mol)
1          H9-O1-C2-C3 167°; O1 on C2 axial; F7 on C6 axial            0.00
2          H9-O1-C2-C3 78°; O1 on C2 axial; F7 on C6 axial             1.38
3          H9-O1-C2-C3 173°; O1 on C2 equatorial; F7 on C6 equatorial  10.47
4          H9-O1-C2-C3 171°                                            11.12
5          H9-O1-C2-C3 64°; O1 on C2 equatorial; F7 on C6 equatorial   12.95

O[C@@H]1CCC[C@@H](c2ccccc2)O1:

conformer  shape                                                                      relative energy (kJ/mol)
1          H14-O1-C2-C3 -179°; C5-C6-C7-C8 -86°; O1 on C2 axial; C7 on C6 equatorial  0.00
2          H14-O1-C2-C3 -178°; C5-C6-C7-C8 5°; O1 on C2 axial; C7 on C6 equatorial    6.83
3          H14-O1-C2-C3 36°; C5-C6-C7-C8 86°; O1 on C2 axial; C7 on C6 equatorial     12.35
4          H14-O1-C2-C3 -179°; C5-C6-C7-C8 -81°                                       15.85

O[C@@H]1CCCCO1:

conformer  shape                                  relative energy (kJ/mol)
1          H8-O1-C2-C3 -178°; O1 on C2 axial      0.00
2          H8-O1-C2-C3 172°; O1 on C2 equatorial  3.77
3          H8-O1-C2-C3 36°; O1 on C2 axial        11.58
4          H8-O1-C2-C3 -179°                      15.11
5          H8-O1-C2-C3 -177°                      21.10